Relaxed molecules: calculated positions (Å); atoms in the order of the SMILES, hydrogens last

Cc1ccc(N=[N+]=[N-])cc1

C1: at (0.718, -0.407, 2.645)
C2: at (0.406, -0.209, 1.190)
C3: at (1.354, -0.513, 0.210)
C4: at (1.078, -0.344, -1.137)
C5: at (-0.168, 0.138, -1.531)
N6: at (-0.369, 0.288, -2.931)
N7: at (-1.472, 0.722, -3.273)
N8: at (-2.447, 1.113, -3.701)
C9: at (-1.128, 0.446, -0.574)
C10: at (-0.832, 0.271, 0.774)
H11: at (0.726, -1.467, 2.903)
H12: at (1.698, -0.002, 2.894)
H13: at (-0.021, 0.082, 3.276)
H14: at (2.326, -0.883, 0.507)
H15: at (1.812, -0.578, -1.894)
H16: at (-2.098, 0.824, -0.869)
H17: at (-1.583, 0.519, 1.513)

Angles: C1–C2–C3 121°, C1–C2–C10 121°, C3–C2–C10 118°, C2–C3–C4 121°, C3–C4–C5 120°, C4–C5–N6 116°, C4–C5–C9 120°, N6–C5–C9 124°, C5–N6–N7 116°, N6–N7–N8 174°, C5–C9–C10 119°, C2–C10–C9 121°

C=C/C=N\c1ccc(OC)cc1

C1: at (2.411, 3.164, 1.920)
C2: at (1.763, 2.063, 1.526)
C3: at (2.095, 0.755, 2.093)
N4: at (1.612, -0.389, 1.787)
C5: at (0.711, -0.512, 0.706)
C6: at (-0.511, -1.138, 0.920)
C7: at (-1.411, -1.329, -0.126)
C8: at (-1.070, -0.924, -1.413)
O9: at (-1.863, -1.085, -2.508)
C10: at (-3.113, -1.713, -2.303)
C11: at (0.167, -0.322, -1.641)
C12: at (1.047, -0.116, -0.593)
H13: at (2.164, 4.139, 1.527)
H14: at (3.211, 3.107, 2.647)
H15: at (0.964, 2.121, 0.799)
H16: at (2.822, 0.769, 2.903)
H17: at (-0.758, -1.478, 1.915)
H18: at (-2.359, -1.804, 0.077)
H19: at (-2.990, -2.717, -1.894)
H20: at (-3.746, -1.125, -1.635)
H21: at (-3.580, -1.775, -3.280)
H22: at (0.424, -0.029, -2.649)
H23: at (2.011, 0.338, -0.777)

Angles: C1–C2–C3 121°, C2–C3–N4 128°, C3–N4–C5 120°, N4–C5–C6 119°, N4–C5–C12 122°, C6–C5–C12 119°, C5–C6–C7 121°, C6–C7–C8 120°, C7–C8–O9 125°, C7–C8–C11 120°, O9–C8–C11 116°, C8–O9–C10 117°, C8–C11–C12 120°, C5–C12–C11 121°

CS(=O)(=O)/C=C/C(=O)OCc1ccco1

C1: at (4.149, -0.523, 1.684)
S2: at (3.668, 1.084, 1.136)
O3: at (4.084, 1.239, -0.225)
O4: at (4.064, 2.031, 2.133)
C5: at (1.912, 0.994, 1.173)
C6: at (1.208, 1.107, 0.050)
C7: at (-0.277, 1.085, 0.109)
O8: at (-0.923, 0.957, 1.119)
O9: at (-0.796, 1.227, -1.117)
C10: at (-2.242, 1.166, -1.173)
C11: at (-2.732, -0.228, -1.162)
C12: at (-3.131, -1.064, -0.169)
C13: at (-3.452, -2.308, -0.797)
C14: at (-3.221, -2.128, -2.122)
O15: at (-2.781, -0.867, -2.367)
H16: at (3.807, -1.260, 0.963)
H17: at (5.236, -0.506, 1.732)
H18: at (3.730, -0.702, 2.670)
H19: at (1.447, 0.899, 2.146)
H20: at (1.692, 1.218, -0.910)
H21: at (-2.496, 1.656, -2.108)
H22: at (-2.650, 1.716, -0.330)
H23: at (-3.168, -0.816, 0.877)
H24: at (-3.807, -3.208, -0.330)
H25: at (-3.318, -2.766, -2.980)

Angles: C1–S2–O3 108°, C1–S2–O4 108°, C1–S2–C5 103°, O3–S2–O4 121°, O3–S2–C5 108°, O4–S2–C5 107°, S2–C5–C6 120°, C5–C6–C7 120°, C6–C7–O8 125°, C6–C7–O9 110°, O8–C7–O9 125°, C7–O9–C10 115°, O9–C10–C11 112°, C10–C11–C12 133°, C10–C11–O15 117°, C12–C11–O15 110°, C11–C12–C13 106°, C12–C13–C14 106°, C13–C14–O15 111°, C11–O15–C14 107°

C=CCCN(C)/C=C/c1ccc(C)cc1

C1: at (-2.721, -5.099, 1.089)
C2: at (-2.461, -3.962, 0.446)
C3: at (-1.499, -2.920, 0.921)
C4: at (-2.228, -1.632, 1.320)
N5: at (-1.350, -0.548, 1.717)
C6: at (-0.620, -0.742, 2.947)
C7: at (-0.715, 0.132, 0.701)
C8: at (0.490, 0.732, 0.764)
C9: at (1.064, 1.542, -0.310)
C10: at (0.299, 2.101, -1.344)
C11: at (0.894, 2.846, -2.351)
C12: at (2.270, 3.085, -2.365)
C13: at (2.895, 3.927, -3.440)
C14: at (3.030, 2.543, -1.332)
C15: at (2.439, 1.790, -0.324)
H16: at (-2.209, -5.350, 2.010)
H17: at (-3.443, -5.808, 0.712)
H18: at (-2.993, -3.744, -0.474)
H19: at (-0.782, -2.677, 0.133)
H20: at (-0.933, -3.304, 1.773)
H21: at (-2.910, -1.844, 2.146)
H22: at (-2.834, -1.283, 0.482)
H23: at (0.283, -1.349, 2.815)
H24: at (-0.323, 0.226, 3.350)
H25: at (-1.270, -1.234, 3.669)
H26: at (-1.299, 0.184, -0.211)
H27: at (1.103, 0.613, 1.649)
H28: at (-0.774, 1.971, -1.350)
H29: at (0.276, 3.265, -3.136)
H30: at (2.471, 3.698, -4.416)
H31: at (3.970, 3.765, -3.490)
H32: at (2.727, 4.989, -3.250)
H33: at (4.099, 2.711, -1.314)
H34: at (3.057, 1.375, 0.463)

Angles: C1–C2–C3 125°, C2–C3–C4 111°, C3–C4–N5 114°, C4–N5–C6 116°, C4–N5–C7 116°, C6–N5–C7 117°, N5–C7–C8 127°, C7–C8–C9 124°, C8–C9–C10 123°, C8–C9–C15 119°, C10–C9–C15 117°, C9–C10–C11 121°, C10–C11–C12 121°, C11–C12–C13 121°, C11–C12–C14 118°, C13–C12–C14 121°, C12–C14–C15 121°, C9–C15–C14 121°

CC(=O)O[C@H](O)CC(=O)CCC#N

C1: at (-2.114, -1.952, -0.706)
C2: at (-2.209, -0.481, -0.468)
O3: at (-3.213, 0.129, -0.186)
O4: at (-1.008, 0.126, -0.594)
C5: at (-1.018, 1.528, -0.244)
O6: at (-1.744, 2.276, -1.149)
C7: at (0.426, 1.972, -0.285)
C8: at (1.240, 1.086, 0.631)
O9: at (1.165, 1.196, 1.834)
C10: at (2.129, 0.046, -0.017)
C11: at (2.561, -1.034, 0.968)
C12: at (1.437, -1.907, 1.309)
N13: at (0.530, -2.589, 1.529)
H14: at (-1.575, -2.143, -1.632)
H15: at (-1.548, -2.405, 0.107)
H16: at (-3.111, -2.374, -0.751)
H17: at (-1.427, 1.598, 0.764)
H18: at (-2.668, 2.044, -1.008)
H19: at (0.775, 1.925, -1.317)
H20: at (0.477, 2.999, 0.071)
H21: at (1.606, -0.381, -0.871)
H22: at (3.007, 0.567, -0.410)
H23: at (3.352, -1.648, 0.541)
H24: at (2.933, -0.578, 1.884)

Angles: C1–C2–O3 126°, C1–C2–O4 112°, O3–C2–O4 122°, C2–O4–C5 114°, O4–C5–O6 112°, O4–C5–C7 106°, O6–C5–C7 109°, C5–C7–C8 109°, C7–C8–O9 121°, C7–C8–C10 117°, O9–C8–C10 122°, C8–C10–C11 112°, C10–C11–C12 111°, C11–C12–N13 177°

O=Cc1ccc(-c2ccncc2)cc1

O1: at (4.856, 0.406, -1.522)
C2: at (4.211, -0.388, -0.876)
C3: at (2.771, -0.245, -0.579)
C4: at (2.056, 0.861, -1.040)
C5: at (0.707, 0.975, -0.758)
C6: at (0.047, -0.010, -0.008)
C7: at (-1.393, 0.122, 0.290)
C8: at (-1.916, -0.244, 1.530)
C9: at (-3.277, -0.092, 1.763)
N10: at (-4.139, 0.384, 0.862)
C11: at (-3.633, 0.729, -0.325)
C12: at (-2.288, 0.622, -0.655)
C13: at (0.771, -1.111, 0.451)
C14: at (2.125, -1.228, 0.165)
H15: at (4.686, -1.296, -0.462)
H16: at (2.577, 1.618, -1.608)
H17: at (0.155, 1.840, -1.098)
H18: at (-1.272, -0.617, 2.314)
H19: at (-3.695, -0.361, 2.724)
H20: at (-4.340, 1.106, -1.051)
H21: at (-1.950, 0.903, -1.642)
H22: at (0.266, -1.886, 1.011)
H23: at (2.682, -2.089, 0.513)

Angles: O1–C2–C3 124°, C2–C3–C4 121°, C2–C3–C14 119°, C4–C3–C14 120°, C3–C4–C5 120°, C4–C5–C6 121°, C5–C6–C7 120°, C5–C6–C13 119°, C7–C6–C13 121°, C6–C7–C8 121°, C6–C7–C12 121°, C8–C7–C12 117°, C7–C8–C9 119°, C8–C9–N10 124°, C9–N10–C11 117°, N10–C11–C12 124°, C7–C12–C11 119°, C6–C13–C14 120°, C3–C14–C13 120°